# Calculated conformers (isolated molecules, atoms numbered as in the SMILES, hydrogens last, ±0.1 kcal/mol)

## COC(=O)c1cnnc2cc3c(C)ccc(CN)c3cc12

conformer  shape                                                                         energy above the lowest (kcal/mol)
1          C1-O2-C3-O4 1°; O2-C3-C5-C6 18°; C15-C16-C17-N18 106°; C16-C17-N18-H34 -51°   0.00
2          C1-O2-C3-O4 -1°; O2-C3-C5-C6 -10°; C15-C16-C17-N18 -5°; C16-C17-N18-H34 171°  0.29
3          C1-O2-C3-O4 1°; O2-C3-C5-C6 14°; C15-C16-C17-N18 102°; C16-C17-N18-H34 60°    0.85
4          C1-O2-C3-O4 1°; O2-C3-C5-C6 -156°; C15-C16-C17-N18 107°; C16-C17-N18-H34 57°  1.01
5          C1-O2-C3-O4 0°; O2-C3-C5-C6 158°; C15-C16-C17-N18 0°; C16-C17-N18-H34 -59°    1.81

## COC(=O)c1cnncc1NC(=O)[C@@H]1CS[C@@H](O)NC[C@@H]1CN

conformer  shape                                                                                                                            energy above the lowest (kcal/mol)
1          C1-O2-C3-O4 0°; O2-C3-C5-C6 -2°; C9-C10-N11-C12 -2°; C10-N11-C12-O13 4°; N11-C12-C14-C15 -166°; hydrogen bond N11-H···O4 1.85 Å  0.00
2          C1-O2-C3-O4 0°; O2-C3-C5-C6 1°; C9-C10-N11-C12 -9°; C10-N11-C12-O13 4°; N11-C12-C14-C15 -130°; hydrogen bond N11-H···O4 1.85 Å   2.33
3          C1-O2-C3-O4 0°; O2-C3-C5-C6 -2°; C9-C10-N11-C12 -3°; C10-N11-C12-O13 6°; N11-C12-C14-C15 -162°; hydrogen bond N11-H···O4 1.86 Å  2.60
4          C1-O2-C3-O4 0°; O2-C3-C5-C6 -3°; C9-C10-N11-C12 -2°; C10-N11-C12-O13 5°; N11-C12-C14-C15 -167°; hydrogen bond N11-H···O4 1.86 Å  3.17
5          C1-O2-C3-O4 2°; O2-C3-C5-C6 -165°; C9-C10-N11-C12 -4°; C10-N11-C12-O13 0°; N11-C12-C14-C15 -139°                                 4.26

## COC(=O)c1cnncc1NC(=O)[C@@H]1CS[C@H](O)NC[C@@H]1CN

conformer  shape                                                                                                                             energy above the lowest (kcal/mol)
1          C1-O2-C3-O4 0°; O2-C3-C5-C6 1°; C9-C10-N11-C12 -2°; C10-N11-C12-O13 -4°; N11-C12-C14-C15 56°; hydrogen bond N11-H···O4 1.96 Å     0.00
2          C1-O2-C3-O4 0°; O2-C3-C5-C6 -2°; C9-C10-N11-C12 18°; C10-N11-C12-O13 2°; N11-C12-C14-C15 59°; hydrogen bond N11-H···O4 1.99 Å     0.18
3          C1-O2-C3-O4 0°; O2-C3-C5-C6 -3°; C9-C10-N11-C12 -8°; C10-N11-C12-O13 15°; N11-C12-C14-C15 -128°; hydrogen bond N11-H···O4 1.87 Å  0.91
4          C1-O2-C3-O4 0°; O2-C3-C5-C6 -1°; C9-C10-N11-C12 3°; C10-N11-C12-O13 -1°; N11-C12-C14-C15 51°; hydrogen bond N11-H···O4 1.84 Å     1.04
5          C1-O2-C3-O4 0°; O2-C3-C5-C6 2°; C9-C10-N11-C12 2°; C10-N11-C12-O13 0°; N11-C12-C14-C15 25°; hydrogen bond N11-H···O4 1.85 Å       1.36

## COC(=O)c1cnncc1OC(=O)c1nn[nH]c1NC(C)=O

conformer  shape                                                                                                                                                                 energy above the lowest (kcal/mol)
1          C1-O2-C3-O4 0°; O2-C3-C5-C6 -24°; C9-C10-O11-C12 41°; C10-O11-C12-O13 3°; O11-C12-C14-N15 172°; hydrogen bond N17-H···O22 2.02 Å; hydrogen bond N19-H···O4 1.97 Å     0.00
2          C1-O2-C3-O4 -3°; O2-C3-C5-C6 154°; C9-C10-O11-C12 125°; C10-O11-C12-O13 -8°; O11-C12-C14-N15 -2°; hydrogen bond N17-H···O22 2.11 Å; hydrogen bond N19-H···O13 2.15 Å  0.93
3          C1-O2-C3-O4 0°; O2-C3-C5-C6 2°; C9-C10-O11-C12 116°; C10-O11-C12-O13 -10°; O11-C12-C14-N15 1°; hydrogen bond N17-H···O22 2.11 Å; hydrogen bond N19-H···O13 2.16 Å     1.10
4          C1-O2-C3-O4 0°; O2-C3-C5-C6 -6°; C9-C10-O11-C12 -114°; C10-O11-C12-O13 10°; O11-C12-C14-N15 1°; hydrogen bond N17-H···O22 2.13 Å; hydrogen bond N19-H···O13 2.16 Å    1.11

## COC(=O)c1cnncc1OCc1cccn1CC(O)(O)CCO

conformer  shape                                                                                                                               energy above the lowest (kcal/mol)
1          C1-O2-C3-O4 0°; O2-C3-C5-C6 -18°; C9-C10-O11-C12 -14°; C10-O11-C12-C13 -60°; O11-C12-C13-C14 136°; hydrogen bond O24-H···O4 2.02 Å  0.00
2          C1-O2-C3-O4 1°; O2-C3-C5-C6 29°; C9-C10-O11-C12 13°; C10-O11-C12-C13 176°; O11-C12-C13-C14 118°; hydrogen bond O20-H···O24 1.92 Å   1.02
3          C1-O2-C3-O4 1°; O2-C3-C5-C6 31°; C9-C10-O11-C12 11°; C10-O11-C12-C13 177°; O11-C12-C13-C14 124°                                     1.32
4          C1-O2-C3-O4 0°; O2-C3-C5-C6 163°; C9-C10-O11-C12 1°; C10-O11-C12-C13 179°; O11-C12-C13-C14 1°; hydrogen bond O21-H···O24 1.88 Å     3.29

## COC(=O)c1cnncn1

conformer  shape                              energy above the lowest (kcal/mol)
1          C1-O2-C3-O4 0°; O2-C3-C5-C6 -178°  0.00
2          C1-O2-C3-O4 0°; O2-C3-C5-C6 -1°    1.02